Enthalpies of homolysis of C=Cc1cocc1N, calculated (gas phase, 298.15 K, from a machine-learned potential, ±1.9 kJ/mol)

bond	radicals formed	enthalpy of homolysis (kJ/mol)
C-C	[CH]=C (vinyl radical) + Nc1[c]coc1	518
C-N	C=Cc1[c]coc1 + [NH2] (amino radical)	446
C-H	[CH]=Cc1cocc1N + [H] (hydrogen atom)	461
C-H	C=[C]c1cocc1N + [H] (hydrogen atom)	434
C-H	C=Cc1[c]occ1N + [H] (hydrogen atom)	499
C-H	C=Cc1co[c]c1N + [H] (hydrogen atom)	498
N-H	C=Cc1cocc1[NH] + [H] (hydrogen atom)	362